**Calculated geometry (isolated molecules, Å, at the energy minimum)**

30
C9H19FSi
F 1.93 2.49 -0.89
H -1.99 0.50 2.63
H -1.29 -2.56 -0.26
C -1.03 0.60 -0.99
H 0.64 0.55 -3.22
H -2.83 -0.48 1.44
C 0.05 0.44 0.09
H -0.75 -3.34 1.23
Si -0.38 -0.90 1.36
C -2.02 -0.48 2.16
C 1.76 1.27 -1.57
C 0.68 1.46 -2.61
C 1.41 0.20 -0.56
H -0.65 2.66 -1.43
H 1.92 -1.26 2.24
H 2.21 0.16 0.19
C 0.96 -0.97 2.66
H 2.72 1.06 -2.04
H -1.13 -0.34 -1.54
H 0.43 -2.84 0.03
C -0.68 1.71 -1.97
H -2.26 -1.21 2.94
H -2.00 0.80 -0.53
H 1.09 0.01 3.14
C -0.51 -2.56 0.51
H -1.45 1.80 -2.74
H 1.42 -0.76 -1.09
H 0.96 2.28 -3.27
H 0.70 -1.69 3.44
H 0.11 1.38 0.65

Structure: C[Si](C)(C)[C@@H]1CCC[C@@H](F)C1